# Computed conformers of C#C[C@@H]1CCCCC[C@@H](CC(=O)[C@H]2CCOC2)C1 (gas phase, atoms numbered as in the SMILES, hydrogens last, ±0.1 kcal/mol)

conformer	shape	relative energy (kcal/mol)
1	C8-C9-C10-C11 -165°; C9-C10-C11-O12 21°; C10-C11-C13-C14 71°	0.00
2	C8-C9-C10-C11 -168°; C9-C10-C11-O12 34°; C10-C11-C13-C14 -54°	0.50
3	C8-C9-C10-C11 -58°; C9-C10-C11-O12 123°; C10-C11-C13-C14 -175°	0.83
4	C8-C9-C10-C11 -70°; C9-C10-C11-O12 -16°; C10-C11-C13-C14 54°	1.31
5	C8-C9-C10-C11 -166°; C9-C10-C11-O12 28°; C10-C11-C13-C14 -176°	1.34